Geometry (calculated, isolated molecules, Å, at the energy minimum)

**CC/C=C\OC(C)=O, C6H10O2**

18
C6H10O2
O 0.710 -0.409 -0.661
H 0.921 -2.658 -1.959
O 2.791 -0.229 -1.523
H 1.584 -2.832 -0.342
C -1.674 0.788 0.491
H -2.827 0.451 2.300
H -1.998 2.007 2.257
C 1.855 -0.906 -1.200
H -1.588 -0.268 0.240
H -1.083 0.533 2.559
C 1.763 -2.395 -1.322
H -0.420 2.590 0.168
H 2.685 -2.779 -1.741
C 0.646 0.962 -0.473
H 1.529 1.501 -0.774
H -2.537 1.177 -0.054
C -0.446 1.514 0.044
C -1.912 0.953 1.991

Rotational constants (GHz): 4.860, 0.930, 0.825

**C#CC[C@@H](C=C)S/C=C/Cc1ccccc1, C15H16S**

32
C15H16S
H -0.432 1.523 2.185
C 1.000 1.696 -2.053
H -2.501 -2.189 1.734
C -0.465 0.447 2.307
C -0.545 -2.309 2.612
C 0.514 0.427 -2.757
C -1.599 -0.252 1.894
C 0.620 -0.221 2.864
C -1.501 0.145 -0.940
H 0.698 0.525 -3.829
C -2.511 0.684 -0.255
H -3.235 1.308 -0.768
H 1.491 0.336 3.180
H 1.425 -2.125 3.447
H 0.892 -1.722 -2.876
S -1.312 0.312 -2.672
C 2.418 1.963 -2.283
C 1.850 -0.999 -1.165
C 0.583 -1.604 3.015
H 0.409 2.537 -2.416
H 0.804 1.617 -0.981
H 2.108 -0.166 -0.526
H 2.221 -1.972 -0.877
H -0.582 -3.383 2.729
H -2.880 1.446 1.693
C -1.627 -1.636 2.055
H -0.763 -0.481 -0.451
C 1.122 -0.853 -2.272
H 4.611 2.375 -2.683
C 3.583 2.183 -2.499
C -2.732 0.471 1.221
H -3.664 -0.081 1.367

Rotational constants (GHz): 0.652, 0.314, 0.258